## Computed conformers (isolated molecules, atoms numbered as in the SMILES, hydrogens last, ±0.1 kcal/mol)

### C=C[C@H]1CCC[C@@H](C2CC2)C1

| conformer | shape | relative energy (kcal/mol) |
| --- | --- | --- |
| 1 | C1-C2-C3-C4 118°; C6-C7-C8-C9 -83°; C2 on C3 equatorial; C8 on C7 equatorial | 0.00 |
| 2 | C1-C2-C3-C4 -122°; C6-C7-C8-C9 -154°; C2 on C3 equatorial; C8 on C7 equatorial | 0.32 |
| 3 | C1-C2-C3-C4 -3°; C6-C7-C8-C9 -154°; C2 on C3 equatorial; C8 on C7 equatorial | 0.34 |
| 4 | C1-C2-C3-C4 119°; C6-C7-C8-C9 45°; C2 on C3 equatorial; C8 on C7 equatorial | 1.67 |
| 5 | C1-C2-C3-C4 -121°; C6-C7-C8-C9 47°; C2 on C3 equatorial; C8 on C7 equatorial | 2.02 |

### C=C[C@H]1CCC[C@H](C=C)C1

| conformer | shape | relative energy (kcal/mol) |
| --- | --- | --- |
| 1 | C1-C2-C3-C4 -134°; C6-C7-C8-C9 119°; C2 on C3 axial; C8 on C7 equatorial | 0.00 |
| 2 | C1-C2-C3-C4 119°; C6-C7-C8-C9 119°; C2 on C3 axial; C8 on C7 equatorial | 0.12 |
| 3 | C1-C2-C3-C4 9°; C6-C7-C8-C9 119°; C2 on C3 axial; C8 on C7 equatorial | 0.12 |
| 4 | C1-C2-C3-C4 10°; C6-C7-C8-C9 -3°; C2 on C3 axial; C8 on C7 equatorial | 0.44 |
| 5 | C1-C2-C3-C4 -4°; C6-C7-C8-C9 119°; C2 on C3 equatorial; C8 on C7 axial | 0.45 |

### C=C[C@H]1CCC[C@@H](C=C)C1

| conformer | shape | relative energy (kcal/mol) |
| --- | --- | --- |
| 1 | C1-C2-C3-C4 119°; C6-C7-C8-C9 -119°; C2 on C3 equatorial; C8 on C7 equatorial | 0.00 |
| 2 | C1-C2-C3-C4 -4°; C6-C7-C8-C9 -119°; C2 on C3 equatorial; C8 on C7 equatorial | 0.32 |
| 3 | C1-C2-C3-C4 -122°; C6-C7-C8-C9 -119°; C2 on C3 equatorial; C8 on C7 equatorial | 0.34 |
| 4 | C1-C2-C3-C4 -121°; C6-C7-C8-C9 122°; C2 on C3 equatorial; C8 on C7 equatorial | 0.67 |
| 5 | C1-C2-C3-C4 -2°; C6-C7-C8-C9 2°; C2 on C3 equatorial; C8 on C7 equatorial | 0.70 |

### C=C[C@H]1CCC[C@H](Cl)C1

| conformer | shape | relative energy (kcal/mol) |
| --- | --- | --- |
| 1 | C1-C2-C3-C4 119°; C2 on C3 equatorial; Cl8 on C7 axial | 0.00 |
| 2 | C1-C2-C3-C4 -3°; C2 on C3 equatorial; Cl8 on C7 axial | 0.25 |
| 3 | C1-C2-C3-C4 -134°; C2 on C3 axial; Cl8 on C7 equatorial | 1.12 |
| 4 | C1-C2-C3-C4 118° | 6.00 |
| 5 | C1-C2-C3-C4 121° | 6.26 |

### C=C[C@H]1CCC[C@H](F)C1

| conformer | shape | relative energy (kcal/mol) |
| --- | --- | --- |
| 1 | C1-C2-C3-C4 120°; C2 on C3 equatorial; F8 on C7 axial | 0.00 |
| 2 | C1-C2-C3-C4 -3°; C2 on C3 equatorial; F8 on C7 axial | 0.28 |
| 3 | C1-C2-C3-C4 -133°; C2 on C3 axial; F8 on C7 equatorial | 1.56 |
| 4 | C1-C2-C3-C4 120°; C2 on C3 axial; F8 on C7 equatorial | 1.83 |
| 5 | C1-C2-C3-C4 121° | 5.98 |

### C=C[C@H]1CCC[C@@H](F)C1

| conformer | shape | relative energy (kcal/mol) |
| --- | --- | --- |
| 1 | C1-C2-C3-C4 119°; C2 on C3 equatorial; F8 on C7 equatorial | 0.00 |
| 2 | C1-C2-C3-C4 -120°; C2 on C3 equatorial; F8 on C7 equatorial | 0.24 |
| 3 | C1-C2-C3-C4 -130°; C2 on C3 axial; F8 on C7 axial | 3.37 |
| 4 | C1-C2-C3-C4 121° | 5.44 |
| 5 | C1-C2-C3-C4 -4° | 6.17 |